Calculated forces (±0.009 eV/Å), one bond to hydrogen stretched or pressed. Atoms in the order of the SMILES, hydrogens last

molecule	bond	relaxed length (Å)	length (Å)	force on H, away from its neighbour (eV/Å)	energy above the relaxed shape (eV)
CB(C)C[SiH3]	Si5–H15	1.48	1.36	2.82	0.15
O=C(/C=C(\O)F)Cc1ccc(F)cc1	C14–H22	1.08	1.40	-4.78	1.04